Cross cut from zinc sulfide, Zn15S15, heated, 1.5 ps at each temperature, computed:

| temperature (K) | bonds left from before heating | pieces | outcome |
| --- | --- | --- | --- |
| 300 | 98% | 1 | bends but holds |
| 700 | 98% | 1 | bends but holds |
| 1100 | 89% | 1 | bends but holds |
| 1600 | 91% | 1 | bends but holds |
| 2200 | 78% | 1 | rearranges |

* * *

Fish cut from potassium bromide, K20Br20, heated, 1.5 ps at each temperature:

temperature (K): 300, 700, 1100, 1600, 2200
bonds left from before heating: 100%, 97%, 83%, 60%, 48%
pieces: 1, 1, 1, 1, 2
outcome: holds its shape, holds its shape, rearranges, loses its order, loses its order and sheds a piece

Pieces at the end of 2200 K: K19Br19 and KBr

* * *

Horse cut from silicon, H60Si64, heated, 1.5 ps at each temperature:

temperature (K)  bonds left from before heating  pieces  outcome
300              100%                            1       holds its shape
700              100%                            1       holds its shape
1100             100%                            1       holds its shape
1600             100%                            1       holds its shape
2200             100%                            1       holds its shape